# Reaction energies, computed (isolated molecules, 298.15 K, from a machine-learned potential, ±0.03 eV)

reaction: ΔH (eV)
- CS(=O)(=O)c1c(O)cc2c(c1F)C(O)SCC2O + chlorine, ClCl -> CS(=O)(=O)c1c(O)cc2c(c1F)C(O)SCC2(O)Cl + hydrogen chloride, Cl: -1.304
- CS(=O)(=O)c1c(O)cc2c(c1F)C(O)SCC2O -> CS(=O)(=O)c1c(O)cc2c(c1F)C(O)SCC2=O + hydrogen, [H][H]: 0.676
- CS(=O)(=O)c1c(O)cc2c(c1F)C(O)SCC2O -> CS(=O)(=O)c1c(O)cc2c(c1F)C(O)SC=C2 + water, O: 0.148
- CS(=O)(=O)c1c(O)cc2c(c1F)C(O)SCC2O + hydrogen peroxide, OO -> CS(=O)(=O)c1c(O)cc2c(c1F)C(O)S(=O)CC2O + water, O: -2.174
- CCCNc1cccc(C(C)C)c1 + methane, C -> ethane, CC + CCNc1cccc(C(C)C)c1: 0.110
- CCCNc1cccc(C(C)C)c1 + chlorine, ClCl -> CC(C)c1cccc(NCCCCl)c1 + hydrogen chloride, Cl: -1.287
- CCCNc1cccc(C(C)C)c1 + methane, C -> ethane, CC + CCCNc1cccc(CC)c1: 0.165
- CCCNc1cccc(C(C)C)c1 + nitric acid, O[N+](=O)[O-] -> CCCNc1cc(C(C)C)cc([N+](=O)[O-])c1 + water, O: -1.405
- c1csc(C2CS2)c1 + chlorine, ClCl -> ClC1(c2cccs2)CS1 + hydrogen chloride, Cl: -1.151
- c1csc(C2CS2)c1 + chlorine, ClCl -> Clc1ccc(C2CS2)s1 + hydrogen chloride, Cl: -1.098
- c1csc(C2CS2)c1 + chlorine, ClCl -> ClC1SC1c1cccs1 + hydrogen chloride, Cl: -1.192
- c1csc(C2CS2)c1 + chlorine, ClCl -> Clc1csc(C2CS2)c1 + hydrogen chloride, Cl: -1.174
- COC(=O)c1nncs1 + water, O -> methanol, CO + O=C(O)c1nncs1: 0.167
- COC(=O)c1nncs1 + chlorine, ClCl -> COC(=O)c1nnc(Cl)s1 + hydrogen chloride, Cl: -1.092
- COC(=O)c1nncs1 + methane, C -> methyl formate, COC=O + Cc1nncs1: 0.107
- COC(=O)c1nncs1 + chlorine, ClCl -> O=C(OCCl)c1nncs1 + hydrogen chloride, Cl: -1.176
- CCCc1ccns1 + nitric acid, O[N+](=O)[O-] -> CCCc1sncc1[N+](=O)[O-] + water, O: -1.204
- CCCc1ccns1 + chlorine, ClCl -> CCCc1sncc1Cl + hydrogen chloride, Cl: -1.209
- CCCc1ccns1 + nitric acid, O[N+](=O)[O-] -> CCCc1cc([N+](=O)[O-])ns1 + water, O: -1.151
- CCCc1ccns1 + chlorine, ClCl -> CCCc1cc(Cl)ns1 + hydrogen chloride, Cl: -1.265
- CC(C)CN(C)C(=O)CC#N + methane, C -> hydrogen cyanide, C#N + CCC(=O)N(C)CC(C)C: 0.328
- CC(C)CN(C)C(=O)CC#N + water, O -> CNCC(C)C + N#CCC(=O)O: 0.412
- CC(C)CN(C)C(=O)CC#N + methane, C -> acetonitrile, CC#N + CC(=O)N(C)CC(C)C: -0.025
- CC(C)CN(C)C(=O)CC#N + water, O -> CC(C)CN(C)C(=O)CC(N)=O: -0.938
- C1CC2SCNCC2N1 + chlorine, ClCl -> ClC12CNCSC1CCN2 + hydrogen chloride, Cl: -1.575
- C1CC2SCNCC2N1 + chlorine, ClCl -> ClC1CNC2CNCSC12 + hydrogen chloride, Cl: -1.357
- C1CC2SCNCC2N1 + hydrogen peroxide, OO -> O=S1CNCC2NCCC21 + water, O: -2.163
- CN1CCC(Br)CC1 + hydrogen chloride, Cl -> CN1CCC(Cl)CC1 + hydrogen bromide, Br: 0.081
- CN1CCC(Br)CC1 + chlorine, ClCl -> CN1CCC(Br)CC1Cl + hydrogen chloride, Cl: -1.561
- CN1CCC(Br)CC1 + chlorine, ClCl -> CN1CCC(Cl)(Br)CC1 + hydrogen chloride, Cl: -1.226
- CN1CCC(Br)CC1 + ammonia, N -> CN1CCC(N)CC1 + hydrogen bromide, Br: 0.238
- C=Cc1ccc(C(C)CCN)c(C)c1 + hydrogen bromide, Br -> Cc1cc(CCBr)ccc1C(C)CCN: -0.652
- C=Cc1ccc(C(C)CCN)c(C)c1 + 1,3-butadiene, C=CC=C -> Cc1cc(C2CC=CCC2)ccc1C(C)CCN: -1.664
- C=Cc1ccc(C(C)CCN)c(C)c1 + hydrogen, [H][H] -> CCc1ccc(C(C)CCN)c(C)c1: -1.216
- C=Cc1ccc(C(C)CCN)c(C)c1 + chlorine, ClCl -> C=Cc1ccc(C(C)CCN)c(C)c1Cl + hydrogen chloride, Cl: -1.217
- C=Cc1cc2cccc(C(=O)O)c2[nH]1 + hydrogen bromide, Br -> O=C(O)c1cccc2cc(CCBr)[nH]c12: -0.583
- C=Cc1cc2cccc(C(=O)O)c2[nH]1 + chlorine, ClCl -> C=Cc1cc2cc(Cl)cc(C(=O)O)c2[nH]1 + hydrogen chloride, Cl: -1.240
- C=Cc1cc2cccc(C(=O)O)c2[nH]1 + hydrogen, [H][H] -> CCc1cc2cccc(C(=O)O)c2[nH]1: -1.179
- C=Cc1cc2cccc(C(=O)O)c2[nH]1 + water, O -> O=C(O)c1cccc2cc(CCO)[nH]c12: -0.291
- CC(=O)Nc1csnn1 + chlorine, ClCl -> CC(=O)Nc1nnsc1Cl + hydrogen chloride, Cl: -0.804
- CC(=O)Nc1csnn1 + chlorine, ClCl -> O=C(CCl)Nc1csnn1 + hydrogen chloride, Cl: -1.124
- CC(=O)Nc1csnn1 + methane, C -> ethane, CC + O=CNc1csnn1: 0.403
- CC(=O)Nc1csnn1 + nitric acid, O[N+](=O)[O-] -> CC(=O)Nc1nnsc1[N+](=O)[O-] + water, O: -0.753
- N#Cc1c[nH]c(C2CC2)n1 + chlorine, ClCl -> N#Cc1nc(C2CC2)[nH]c1Cl + hydrogen chloride, Cl: -1.077
- N#Cc1c[nH]c(C2CC2)n1 + water, O -> NC(=O)c1c[nH]c(C2CC2)n1: -0.975
- N#Cc1c[nH]c(C2CC2)n1 + methane, C -> hydrogen cyanide, C#N + Cc1c[nH]c(C2CC2)n1: 0.340
- N#Cc1c[nH]c(C2CC2)n1 + chlorine, ClCl -> N#Cc1c[nH]c(C2CC2Cl)n1 + hydrogen chloride, Cl: -1.198